Calculated vibrations (isolated molecules, harmonic):

CC(=O)C(=O)CCC(=O)C(F)(F)F, C7H7F3O3

Frequencies (harmonic, cm-1): 18, 29, 38, 47, 98, 122, 152, 192, 219, 250, 321, 323, 343, 402, 430, 495, 526, 574, 584, 592, 617, 702, 752, 779, 922, 939, 969, 1017, 1041, 1067, 1096, 1184, 1199, 1239, 1261, 1286, 1333, 1393, 1408, 1424, 1444, 1455, 1467, 1472, 1766, 1771, 1816, 3056, 3059, 3070, 3104, 3116, 3128, 3175
Zero-point energy: 86.2 kcal/mol
Entropy at 298.15 K (vibrations below 60 cm^-1 counted as 60): 488.5 J/(mol K)
Rotational constants (GHz): 1.928, 0.361, 0.348

CC(=O)N/C=C(\O)Cc1ccc(F)cc1, C11H12FNO2

Frequencies (harmonic, cm-1): 31, 41, 45, 72, 79, 105, 157, 213, 276, 299, 317, 332, 357, 421, 425, 434, 507, 540, 552, 571, 594, 633, 646, 720, 756, 773, 787, 832, 836, 844, 863, 881, 946, 958, 978, 989, 1028, 1036, 1062, 1110, 1146, 1176, 1198, 1222, 1235, 1264, 1307, 1319, 1337, 1340, 1409, 1412, 1448, 1466, 1479, 1483, 1498, 1554, 1580, 1644, 1660, 1708, 1739, 3039, 3059, 3079, 3140, 3156, 3181, 3182, 3215, 3216, 3230, 3347, 3643
Zero-point energy: 134.6 kcal/mol
Entropy at 298.15 K (vibrations below 60 cm^-1 counted as 60): 501.3 J/(mol K)
Rotational constants (GHz): 1.320, 0.252, 0.232